## Isomers of C12H12O2, calculated (gas phase, 298.15 K, from a machine-learned potential, ±1 kJ/mol)

isomer: enthalpy above the lowest of these (kJ/mol)
C=C(/C=C/c1ccccc1)OC(C)=O: 0
C=C(/C=C\c1ccccc1)OC(C)=O: 9